## Reaction thermochemistry (calculated, isolated molecules, 298.15 K, from a machine-learned potential, ±2 kJ/mol)

{"reaction": "C#CC(=O)O + CN ⇌ C#CC(=O)NC + O", "delta_h_kj_per_mol": -39}
{"reaction": "C#CC(=O)O + CO ⇌ C#CC(=O)OC + O", "delta_h_kj_per_mol": -23}
{"reaction": "C#CC(C)(C)C + [H][H] ⇌ C=CC(C)(C)C", "delta_h_kj_per_mol": -167}
{"reaction": "C#CC(C)(C)C + C ⇌ C#CC + CC(C)C", "delta_h_kj_per_mol": 16}
{"reaction": "C#CC(F)(F)F + C ⇌ C#CC + FC(F)F", "delta_h_kj_per_mol": -16}
{"reaction": "C#CC(F)(F)F + [H][H] ⇌ C=CC(F)(F)F", "delta_h_kj_per_mol": -206}
{"reaction": "C#CC(F)F + C ⇌ C#C + CC(F)F", "delta_h_kj_per_mol": -14}
{"reaction": "C#CC(F)F + ClCl ⇌ C#CC(F)(F)Cl + Cl", "delta_h_kj_per_mol": -114}